Isomers of C9H8O4, computed (isolated molecules, 298.15 K, ±0.6 kcal/mol)

{"isomer": "CC(=O)Oc1ccccc1C(=O)O", "delta_h_relative_to_the_lowest_isomer_listed_kcal_per_mol": 0.0}
{"isomer": "O=CCOc1cccc(C(=O)O)c1", "delta_h_relative_to_the_lowest_isomer_listed_kcal_per_mol": 23.8}
{"isomer": "O=C[C@@H]1COC(=O)[C@H]1c1ccco1", "delta_h_relative_to_the_lowest_isomer_listed_kcal_per_mol": 39.3}